# Geometry (calculated, isolated molecules, Å, at the energy minimum)

## COc1ccc(-c2ccc(CCO)o2)cc1, C13H14O3

Rotational constants (GHz): 1.447, 0.213, 0.195

30
COc1ccc(-c2ccc(CCO)o2)cc1 C13H14O3
C -3.0870 0.5729 1.4645
H -5.6116 2.4581 2.2178
H 3.0427 -3.0041 -0.9036
O 4.9029 0.0623 -0.6818
C -2.3069 1.3244 0.5928
C 4.0747 0.6572 -1.6615
H 2.6431 0.1118 -3.1740
C -1.1351 0.7792 0.0716
H -3.9506 3.0548 2.0074
H -0.5337 1.3680 -0.6054
C 2.2969 -2.2372 -0.7868
H -2.5918 2.3257 0.3099
C -1.5247 -1.2505 1.2884
C -2.6864 -0.7208 1.8111
H 0.8355 -3.0560 0.7153
C 0.4946 -1.0804 -0.1381
C 2.2753 -1.0462 -1.4389
H -1.2326 -2.2552 1.5614
C -4.6771 2.3054 1.6889
H 4.7441 1.1366 -2.3725
C 3.2079 -0.3760 -2.3777
H 3.8525 -1.1302 -2.8273
C -0.7266 -0.5080 0.4071
O 1.1825 -0.3265 -1.0465
H 4.3354 -0.4373 -0.0880
H -3.3064 -1.2910 2.4875
C 1.1410 -2.2631 0.0564
H -4.8476 2.3983 0.6151
H 3.4364 1.4272 -1.2191
O -4.2474 1.0010 2.0261

## COc1ccc(-c2ccc(CF)o2)cc1, C12H11FO2

Rotational constants (GHz): 1.710, 0.249, 0.221

26
COc1ccc(-c2ccc(CF)o2)cc1 C12H11FO2
C 2.1325 1.6107 -0.8961
C 4.1371 2.6304 -0.1725
C -0.1454 0.0373 -0.4653
H 1.4151 1.8394 -2.8964
C -2.3063 -1.2484 -1.0790
H 3.6695 3.1285 0.6782
H -2.3738 -1.0861 -2.1398
C 0.7696 0.2621 0.5587
C 1.9048 1.0430 0.3532
H 0.5984 -0.1786 1.5300
C -3.1779 -2.4892 2.2878
H -4.2082 -2.8246 2.1919
H 4.8938 3.2790 -0.6004
C 0.1007 0.6143 -1.7186
C -2.7166 -1.9333 1.0036
H -4.0923 -2.5205 -0.5697
H -0.5979 0.4596 -2.5293
C 1.2222 1.3891 -1.9336
O -1.5753 -1.1868 1.0263
H -3.1003 -1.7513 3.0846
F -2.4076 -3.5849 2.6710
H 2.5930 1.1946 1.1698
C -3.2033 -1.9987 -0.2619
C -1.3308 -0.7781 -0.2489
H 4.5998 1.7001 0.1608
O 3.1990 2.3925 -1.2044